# Isomers of C12H15NO3 (calculated, gas phase, 298.15 K, from a machine-learned potential, ±0.3 kcal/mol)

| isomer | enthalpy above the lowest of these (kcal/mol) |
| --- | --- |
| c1cc(O[C@H]2C[C@H]3COCC[C@H]3O2)ccn1 | 1.3 |
| c1cc(O[C@H]2C[C@H]3COCC[C@@H]3O2)ccn1 | 3.6 |
| c1cc(O[C@H]2C[C@@H]3COCC[C@H]3O2)ccn1 | 4.2 |
| c1cc(O[C@H]2C[C@@H]3COCC[C@@H]3O2)ccn1 | 0.0 |